**Conformers, computed (isolated molecules, atoms numbered as in the SMILES, hydrogens last, ±0.1 kcal/mol)**

COC(=O)c1ccc(C)nn1

{"conformer": "1", "shape": "C1-O2-C3-O4 0°; O2-C3-C5-C6 -179°", "relative_energy_kcal_per_mol": 0.00}
{"conformer": "2", "shape": "C1-O2-C3-O4 0°; O2-C3-C5-C6 -1°", "relative_energy_kcal_per_mol": 1.78}
{"conformer": "3", "shape": "C1-O2-C3-O4 0°; O2-C3-C5-C6 1°", "relative_energy_kcal_per_mol": 1.81}
{"conformer": "4", "shape": "C1-O2-C3-O4 166°; O2-C3-C5-C6 152°", "relative_energy_kcal_per_mol": 6.94}

CS[C@@H]1C[C@@H](C[C@@H](O)SCN(C)C)C[C@@H]2CCCCC[C@@H]21

{"conformer": "1", "shape": "C1-S2-C3-C4 -54°; C4-C5-C6-C7 -62°; C5-C6-C7-O8 -39°; C6-C7-O8-H32 175°; C6-C7-S9-C10 168°; S2 on C3 axial; C6 on C5 equatorial; C16 on C15 axial; C20 on C21 equatorial; hydrogen bond O8-H···N11 1.94 Å", "relative_energy_kcal_per_mol": 0.00}
{"conformer": "2", "shape": "C1-S2-C3-C4 -75°; C4-C5-C6-C7 -165°; C5-C6-C7-O8 60°; C6-C7-O8-H32 70°; C6-C7-S9-C10 174°; S2 on C3 equatorial; C6 on C5 axial; C16 on C15 equatorial; C20 on C21 axial", "relative_energy_kcal_per_mol": 2.63}
{"conformer": "3", "shape": "C1-S2-C3-C4 -76°; C4-C5-C6-C7 -179°; C5-C6-C7-O8 54°; C6-C7-O8-H32 176°; C6-C7-S9-C10 -66°; S2 on C3 equatorial; C6 on C5 axial; C16 on C15 equatorial; C20 on C21 axial", "relative_energy_kcal_per_mol": 3.01}
{"conformer": "4", "shape": "C1-S2-C3-C4 -81°; C4-C5-C6-C7 -62°; C5-C6-C7-O8 176°; C6-C7-O8-H32 -70°; C6-C7-S9-C10 168°; S2 on C3 axial; C6 on C5 equatorial; C16 on C15 axial; C20 on C21 equatorial", "relative_energy_kcal_per_mol": 3.44}
{"conformer": "5", "shape": "C1-S2-C3-C4 -166°; C4-C5-C6-C7 -176°; C5-C6-C7-O8 55°; C6-C7-O8-H32 -70°; C6-C7-S9-C10 169°", "relative_energy_kcal_per_mol": 5.03}

CS[C@@H]1C[C@@H](C[C@@H](O)SCN(C)C)C[C@H]2CCCCC[C@H]21

{"conformer": "1", "shape": "C1-S2-C3-C4 -60°; C4-C5-C6-C7 -56°; C5-C6-C7-O8 -177°; C6-C7-O8-H32 74°; C6-C7-S9-C10 -56°; S2 on C3 axial; C6 on C5 equatorial; C16 on C15 equatorial; C20 on C21 axial; hydrogen bond O8-H···N11 2.00 Å", "relative_energy_kcal_per_mol": 0.00}
{"conformer": "2", "shape": "C1-S2-C3-C4 70°; C4-C5-C6-C7 -172°; C5-C6-C7-O8 -76°; C6-C7-O8-H32 173°; C6-C7-S9-C10 168°; hydrogen bond O8-H···N11 1.95 Å", "relative_energy_kcal_per_mol": 1.70}
{"conformer": "3", "shape": "C1-S2-C3-C4 -56°; C4-C5-C6-C7 -86°; C5-C6-C7-O8 59°; C6-C7-O8-H32 175°; C6-C7-S9-C10 -67°; S2 on C3 axial; C6 on C5 equatorial; C16 on C15 equatorial; C20 on C21 axial", "relative_energy_kcal_per_mol": 3.88}
{"conformer": "4", "shape": "C1-S2-C3-C4 70°; C4-C5-C6-C7 67°; C5-C6-C7-O8 71°; C6-C7-O8-H32 167°; C6-C7-S9-C10 172°; hydrogen bond O8-H···N11 1.93 Å", "relative_energy_kcal_per_mol": 4.03}
{"conformer": "5", "shape": "C1-S2-C3-C4 -56°; C4-C5-C6-C7 -166°; C5-C6-C7-O8 61°; C6-C7-O8-H32 66°; C6-C7-S9-C10 -112°; hydrogen bond O8-H···N11 1.97 Å", "relative_energy_kcal_per_mol": 4.59}